## Computed geometry of O=C(O[C@@H]1CNCCC[C@@H]2CC[C@@H]21)c1nnnc2nccc(O)c12, C16H19N5O3 (isolated molecules, Å, at the energy minimum)

43
O=C(O[C@@H]1CNCCC[C@@H]2CC[C@@H]21)c1nnnc2nccc(O)c12
O -0.273 1.414 -1.984
C 0.232 0.652 -1.181
O -0.392 0.114 -0.164
C -1.740 0.587 0.142
C -1.589 1.909 0.919
N -0.500 1.992 1.873
C -0.796 1.739 3.274
C -1.525 0.436 3.599
C -0.914 -0.792 2.909
C -1.894 -1.403 1.932
C -1.444 -2.469 0.913
C -2.436 -1.859 -0.102
C -2.499 -0.568 0.760
C 1.685 0.239 -1.213
N 2.161 0.021 -0.010
N 3.463 -0.347 0.157
N 4.219 -0.581 -0.848
C 3.774 -0.386 -2.134
N 4.685 -0.696 -3.071
C 4.315 -0.481 -4.320
C 3.086 0.062 -4.707
C 2.142 0.389 -3.754
O 1.001 0.921 -4.174
C 2.477 0.119 -2.389
H -2.222 0.816 -0.810
H -1.452 2.689 0.168
H -2.534 2.120 1.423
H 0.292 1.445 1.567
H 0.163 1.756 3.794
H -1.376 2.580 3.661
H -1.536 0.315 4.683
H -2.573 0.529 3.299
H -0.635 -1.550 3.643
H 0.005 -0.522 2.384
H -2.746 -1.793 2.495
H -1.586 -3.511 1.188
H -0.410 -2.311 0.610
H -3.391 -2.381 -0.108
H -2.093 -1.740 -1.129
H -3.505 -0.189 0.947
H 5.040 -0.738 -5.081
H 2.861 0.243 -5.747
H 0.462 1.230 -3.414

Rotational constants (GHz): 0.483, 0.147, 0.139